## Heats of reaction, computed (gas phase, 298.15 K, ±3 kJ/mol)

reaction: heat of reaction (kJ/mol), ΔG (kJ/mol), log10 K
COC(=O)C1CCN([N+](=O)[O-])CC1 + C ⇌ CC1CCN([N+](=O)[O-])CC1 + COC=O: 32.3, 23.8, -4.2
COC(=O)C1CCN([N+](=O)[O-])CC1 + ClCl ⇌ O=C(OCCl)C1CCN([N+](=O)[O-])CC1 + Cl: -111.0, -108.8, 19.1
COC(=O)C1CCNCC1 + ClCl ⇌ COC(=O)C1CCNC(Cl)C1 + Cl: -130.7, -128.7, 22.5
COC(=O)C1CCNCC1 + ClCl ⇌ COC(=O)C1CCNCC1Cl + Cl: -131.1, -127.9, 22.4
COC(=O)N1CCC(Br)CC1 + ClCl ⇌ COC(=O)N1CCC(Br)C(Cl)C1 + Cl: -121.4, -119.1, 20.9
COC(=O)N1CCC(Br)CC1 ⇌ COC(=O)N1CC=CCC1 + Br: 76.4, 28.1, -4.9
COC(=O)N1CCC(C(=O)O)CC1 ⇌ COC(=O)N1CCCCC1 + O=C=O: -23.9, -69.4, 12.2
COC(=O)N1CCC(C(=O)O)CC1 + C ⇌ COC(=O)N1CCC(C)CC1 + O=CO: 35.2, 26.8, -4.7
COC(=O)N1CCC(C(C)=O)CC1 + O ⇌ CC(=O)C1CCN(C(=O)O)CC1 + CO: 16.1, 12.4, -2.2
COC(=O)N1CCC(C(C)=O)CC1 + O ⇌ COC(=O)N1CCC(C(C)(O)O)CC1: -23.4, 28.6, -5.0
COC(=O)N1CCC(C(C)C)CC1 + ClCl ⇌ COC(=O)N1CCC(C(C)CCl)CC1 + Cl: -122.2, -118.6, 20.8
COC(=O)N1CCC(C(C)C)CC1 + C ⇌ CCC + COC(=O)N1CCC(C)CC1: 11.2, 3.6, -0.6
COC(=O)N1CCC(C(F)(F)F)CC1 + ClCl ⇌ COC(=O)N1CCC(C(F)(F)F)CC1Cl + Cl: -138.1, -135.5, 23.7
COC(=O)N1CCC(C(F)(F)F)CC1 + C ⇌ COC(=O)N1CCC(C)CC1 + FC(F)F: 37.6, 29.5, -5.2
COC(=O)N1CCC(C(N)=O)CC1 + C ⇌ COC(=O)N1CCC(C)CC1 + NC=O: 30.0, 21.8, -3.8
COC(=O)N1CCC(C(N)=O)CC1 + O ⇌ CO + NC(=O)C1CCN(C(=O)O)CC1: 16.8, 12.0, -2.1